# Proton affinities (computed, isolated molecules, 298.15 K, from a machine-learned potential, ±0.02 eV)

## CSc1cccnc1NC(C)=O

ion formed: atom; proton affinity (eV)
CSc1ccc[nH+]c1NC(C)=O: N; 10.176
CSc1cccnc1NC(C)=[OH+]: O; 9.909

## O=C1CCCCN1c1ccccc1

[OH+]=C1CCCCN1c1ccccc1: O; 9.799

## Clc1ncccc1Br

Clc1[nH+]cccc1Br: N; 9.217

## COc1coc(OC(C)=O)n1

COc1coc(OC(C)=O)[nH+]1: N; 9.537
C[OH+]c1coc(OC(C)=O)n1: O; 7.898

## COC1CC(N(C)C)C1

COC1CC([NH+](C)C)C1: N; 10.009
C[OH+]C1CC(N(C)C)C1: O; 8.573

## CN(C)N1CCOC(CN)C1

CN(C)[NH+]1CCOC(CN)C1: N; 10.109
CN(C)N1CCOC(C[NH3+])C1: N; 9.940
C[NH+](C)N1CCOC(CN)C1: N; 9.886